Computed reaction enthalpies from bond strengths (gas phase, 298.15 K, bond dissociation enthalpies in kJ/mol, ±2 kJ/mol)

C#Cc1ccc2nc(F)[nH]c2c1 + hydrogen peroxide (OO) -> hydroxyacetylene (C#CO) + Oc1ccc2nc(F)[nH]c2c1
Broken: C-C in C#Cc1ccc2nc(F)[nH]c2c1 587, O-O in hydrogen peroxide (OO) 210
Formed: C-O in hydroxyacetylene (C#CO) 512, C-O in Oc1ccc2nc(F)[nH]c2c1 464
ΔH = 797 - 976 = -179 kJ/mol

COC(=O)c1ccccc1O + methane (C) -> COC(=O)c1c(C)cccc1O + hydrogen ([H][H])
Broken: C-H in COC(=O)c1ccccc1O 474, C-H in methane (C) 438
Formed: C-C in COC(=O)c1c(C)cccc1O 421, H-H in hydrogen ([H][H]) 435
ΔH = 912 - 856 = 56 kJ/mol